## Conformers (calculated, gas phase, atoms numbered as in the SMILES, hydrogens last, ±0.004 eV)

### CS(=O)(=O)C/C=C/Cc1ccccc1

conformer	shape	relative energy (eV)
1	C1-S2-C5-C6 66°; S2-C5-C6-C7 -107°; C6-C7-C8-C9 -108°; C7-C8-C9-C10 71°	0.000
2	C1-S2-C5-C6 66°; S2-C5-C6-C7 -109°; C6-C7-C8-C9 -111°; C7-C8-C9-C10 -106°	0.000
3	C1-S2-C5-C6 65°; S2-C5-C6-C7 -116°; C6-C7-C8-C9 118°; C7-C8-C9-C10 -57°	0.041
4	C1-S2-C5-C6 63°; S2-C5-C6-C7 -118°; C6-C7-C8-C9 117°; C7-C8-C9-C10 -79°	0.045

### CS(=O)(=O)C/C=C\Cc1ccccc1

conformer	shape	relative energy (eV)
1	C1-S2-C5-C6 63°; S2-C5-C6-C7 -123°; C6-C7-C8-C9 76°; C7-C8-C9-C10 -126°	0.000
2	C1-S2-C5-C6 -53°; S2-C5-C6-C7 -91°; C6-C7-C8-C9 134°; C7-C8-C9-C10 -85°	0.035
3	C1-S2-C5-C6 -64°; S2-C5-C6-C7 106°; C6-C7-C8-C9 118°; C7-C8-C9-C10 -66°	0.061